Calculated geometry (isolated molecules, Å, at the energy minimum)

26
C7H14O4S
H 0.472 1.270 1.104
O 1.329 -0.601 0.936
H -0.342 1.946 -2.616
C -1.339 -1.653 0.586
C -1.036 -0.163 0.442
H -1.988 1.746 0.906
C 0.209 0.223 1.242
H 4.200 -0.595 -0.594
H -1.263 2.429 -1.172
C 3.293 -1.077 -0.247
C 2.310 -0.042 0.192
H 0.502 2.045 -1.048
H -2.415 0.414 1.978
O -2.103 -0.128 -1.951
H -1.502 -1.872 1.641
H -0.511 -2.257 0.225
H 3.505 -1.774 0.559
H 2.834 -1.629 -1.067
O 0.314 -0.648 -1.777
S -0.826 0.110 -1.339
C -0.441 1.822 -1.539
H -0.018 0.053 2.294
O 2.358 1.131 -0.075
C -2.206 0.679 0.941
H -3.095 0.481 0.346
H -2.239 -1.912 0.032

Structure: CC(=O)OCC(C)(C)S(C)(=O)=O

25
C9H13NOS
C -1.038 1.657 -1.149
C -2.121 2.115 -0.453
N 0.875 -1.916 1.353
H -0.143 -3.733 1.346
H 1.232 0.336 -0.208
H -1.538 -0.381 -1.334
C -1.082 4.118 -0.969
H -0.865 5.168 -1.067
H 1.495 -3.831 0.673
C 0.107 -1.386 0.337
C 2.161 -1.301 1.586
C -2.149 3.534 -0.349
C -0.631 0.234 -1.383
H 2.833 -1.405 0.725
H 0.448 -0.637 -2.735
H -2.928 4.090 0.150
H 2.031 -0.241 1.795
H -0.798 -1.951 0.137
C 0.875 -3.363 1.447
H 1.255 -3.662 2.422
S -0.050 2.956 -1.689
H 2.624 -1.770 2.451
O -0.068 0.172 -2.696
H -2.866 1.458 -0.030
C 0.342 -0.261 -0.360

Structure: CN(C)/C=C/[C@H](O)c1cccs1

25
C9H13NOS
C 1.434 0.965 -0.872
H -0.610 3.617 -0.881
H -0.372 1.396 1.153
C -1.438 -0.188 0.974
C 0.603 -3.390 0.766
H 1.878 -3.514 2.553
H 0.881 -4.298 0.253
H -2.469 -0.349 -0.990
H 1.643 0.885 -1.946
H -1.175 1.261 -2.206
C -0.343 -2.449 0.271
H -2.402 -0.461 1.408
S 0.493 -1.508 2.494
C -0.932 1.035 -1.168
C -0.510 -1.377 1.104
N 0.199 1.710 -0.614
H -0.868 -2.557 -0.666
O -0.972 0.901 1.741
H 0.430 3.083 -2.219
H 2.263 1.483 -0.393
C 1.133 -3.005 1.964
C -1.661 0.157 -0.478
H 1.352 -0.034 -0.452
C 0.296 3.069 -1.129
H 1.145 3.568 -0.669

Structure: CN(C)/C=C\[C@H](O)c1cccs1

28
C11H12BrNO3
H -2.187 -0.573 0.769
C 1.493 2.418 0.118
H 2.269 2.276 0.873
C 0.593 -2.010 -0.529
H -3.213 -2.622 -0.216
C -0.200 -1.075 0.141
O -1.209 -5.311 -2.134
H 1.967 2.968 -0.699
C -1.340 -3.337 -0.953
H 1.760 0.553 -0.913
Br 1.772 -0.257 2.022
C 0.387 0.189 0.694
H 0.161 1.266 -1.103
H 0.623 -3.883 -1.600
H -0.362 0.726 1.266
N -1.945 -4.542 -1.534
C 0.968 1.087 -0.388
C 0.898 4.576 1.366
C 0.419 3.319 0.692
H 1.605 5.107 0.730
C 0.029 -3.148 -1.081
C -2.154 -2.432 -0.294
H 1.661 -1.856 -0.599
H 0.054 5.214 1.607
O -3.148 -4.702 -1.383
C -1.571 -1.296 0.253
O -0.758 3.040 0.613
H 1.427 4.308 2.282

Structure: CC(=O)CC[C@H](Br)c1ccc([N+](=O)[O-])cc1